# Conformers (calculated, gas phase, atoms numbered as in the SMILES, hydrogens last, machine-learned potential, ±0.1 kcal/mol)

## FC(F)(F)O/C=C/c1ccncc1

conformer	shape	ΔE (kcal/mol)
1	F1-C2-O5-C6 60°; C2-O5-C6-C7 -169°; C6-C7-C8-C9 19°	0.00
2	F1-C2-O5-C6 -62°; C2-O5-C6-C7 2°; C6-C7-C8-C9 22°	1.33

## FC(F)(F)O/C=C\c1ccncc1

conformer	shape	ΔE (kcal/mol)
1	F1-C2-O5-C6 179°; C2-O5-C6-C7 178°; C6-C7-C8-C9 -177°	0.00
2	F1-C2-O5-C6 179°; C2-O5-C6-C7 171°; C6-C7-C8-C9 1°	0.04
3	F1-C2-O5-C6 61°; C2-O5-C6-C7 0°; C6-C7-C8-C9 92°	7.73